Reaction enthalpies from bond strengths, computed (isolated molecules, 298.15 K, bond dissociation enthalpies in kJ/mol, ±2 kJ/mol):

CP(C)C(C=O)C=Cc1ccco1 + hydrogen fluoride, F → O=CC(F)C=Cc1ccco1 + CPC
Broken: C-P in CP(C)C(C=O)C=Cc1ccco1 205.0, F-H in hydrogen fluoride, F 570.3
Formed: C-F in O=CC(F)C=Cc1ccco1 359.3, P-H in CPC 335.3
ΔH = 775.3 - 694.6 = 80.7 kJ/mol